# Vibrations (computed, isolated molecules, harmonic)

## C=C[C@H]1CCC[C@@H]1NC(=O)c1cscn1, C11H14N2OS

Vibrational wavenumbers, cm⁻¹: 30, 38, 55, 75, 105, 130, 166, 189, 213, 258, 293, 306, 400, 438, 485, 486, 516, 555, 566, 605, 636, 649, 673, 764, 787, 796, 815, 851, 859, 870, 894, 921, 931, 935, 939, 975, 995, 1020, 1032, 1072, 1104, 1109, 1135, 1146, 1202, 1228, 1239, 1256, 1284, 1289, 1305, 1323, 1332, 1338, 1351, 1354, 1368, 1407, 1459, 1467, 1488, 1495, 1512, 1531, 1593, 1692, 1727, 3019, 3050, 3061, 3063, 3071, 3103, 3114, 3122, 3133, 3144, 3234, 3235, 3271, 3620
Zero-point energy: 149.1 kcal/mol
Entropy at 298.15 K (vibrations below 60 cm^-1 counted as 60): 499.1 J/(mol K)
Rotational constants (GHz): 1.137, 0.275, 0.247

## C=C[C@H]1CCC[C@H]1[Si](C)(C)C, C10H20Si

Vibrational wavenumbers, cm⁻¹: 45, 69, 85, 107, 131, 148, 154, 160, 172, 189, 198, 208, 229, 288, 323, 367, 378, 542, 632, 646, 676, 696, 700, 710, 745, 765, 786, 822, 850, 857, 863, 872, 904, 918, 932, 953, 998, 1023, 1029, 1052, 1077, 1100, 1175, 1216, 1233, 1259, 1280, 1284, 1285, 1291, 1295, 1311, 1324, 1329, 1351, 1356, 1458, 1461, 1462, 1467, 1470, 1472, 1479, 1493, 1500, 1521, 1689, 2980, 3024, 3024, 3028, 3042, 3043, 3057, 3062, 3085, 3097, 3103, 3106, 3106, 3108, 3111, 3113, 3124, 3129, 3139, 3228
Zero-point energy: 172.4 kcal/mol
Entropy at 298.15 K (vibrations below 60 cm^-1 counted as 60): 501.7 J/(mol K)
Rotational constants (GHz): 1.219, 0.755, 0.594

## C=C[C@H]1CCC[C@]2(/C=N/[C@]3(Cl)C[C@H](C)C[C@H](C(C)C)C3)S[C@H]12, C19H30ClNS

Vibrational wavenumbers, cm⁻¹: 13, 30, 38, 50, 59, 76, 83, 91, 136, 139, 158, 170, 204, 220, 226, 237, 242, 244, 267, 269, 304, 314, 319, 341, 351, 360, 373, 386, 414, 435, 440, 457, 461, 471, 514, 532, 538, 586, 603, 607, 656, 685, 747, 801, 842, 865, 873, 881, 890, 903, 913, 923, 929, 934, 940, 943, 967, 976, 982, 989, 1000, 1020, 1030, 1034, 1056, 1070, 1085, 1093, 1106, 1122, 1135, 1145, 1152, 1168, 1182, 1190, 1200, 1207, 1209, 1242, 1247, 1268, 1284, 1285, 1290, 1299, 1302, 1314, 1321, 1332, 1342, 1352, 1356, 1364, 1378, 1379, 1388, 1392, 1393, 1400, 1404, 1408, 1411, 1414, 1423, 1462, 1473, 1478, 1484, 1493, 1494, 1495, 1500, 1504, 1505, 1507, 1511, 1526, 1692, 1721, 2987, 2996, 3012, 3017, 3024, 3026, 3028, 3030, 3032, 3037, 3042, 3047, 3055, 3082, 3084, 3085, 3087, 3092, 3098, 3098, 3100, 3103, 3106, 3109, 3125, 3125, 3126, 3131, 3145, 3237
Zero-point energy: 286.9 kcal/mol
Entropy at 298.15 K (vibrations below 60 cm^-1 counted as 60): 672.1 J/(mol K)
Rotational constants (GHz): 0.461, 0.103, 0.097